Calculated conformers (isolated molecules, atoms numbered as in the SMILES, hydrogens last, machine-learned potential, ±0.4 kJ/mol)

C=C(/C=C\C(F)F)CF

conformer: shape | ΔE (kJ/mol)
1: C1-C2-C3-C4 43°; C3-C4-C5-F6 145°; C1-C2-C8-F9 -124° | 0.0
2: C1-C2-C3-C4 45°; C3-C4-C5-F6 143°; C1-C2-C8-F9 2° | 0.3
3: C1-C2-C3-C4 -176°; C3-C4-C5-F6 80°; C1-C2-C8-F9 -113° | 1.4
4: C1-C2-C3-C4 180°; C3-C4-C5-F6 60°; C1-C2-C8-F9 1° | 10.8
5: C1-C2-C3-C4 51°; C3-C4-C5-F6 -84°; C1-C2-C8-F9 5° | 16.6

16
C=C(/C=C\C(F)F)CF conformer 1, 0.0 kJ/mol
C -1.284 -0.383 -0.930
C -0.569 -0.708 0.154
C 0.887 -0.542 0.250
C 1.597 0.509 -0.172
C 1.007 1.742 -0.758
F 1.753 2.815 -0.387
F 1.048 1.699 -2.125
C -1.228 -1.346 1.335
F -0.986 -0.595 2.479
H -0.815 -0.010 -1.829
H -2.356 -0.523 -0.943
H 1.423 -1.349 0.738
H 2.673 0.523 -0.064
H -0.024 1.922 -0.462
H -2.305 -1.413 1.197
H -0.820 -2.342 1.517

16
C=C(/C=C\C(F)F)CF conformer 2, 0.3 kJ/mol
C 1.403 0.812 0.112
C 0.210 0.741 -0.486
C -0.458 -0.523 -0.829
C -0.564 -1.600 -0.044
C -0.067 -1.674 1.356
F -0.933 -2.414 2.099
F 1.136 -2.321 1.408
C -0.541 1.968 -0.910
F 0.175 3.117 -0.652
H 1.850 1.769 0.332
H 1.956 -0.084 0.354
H -0.921 -0.568 -1.809
H -1.062 -2.493 -0.400
H 0.055 -0.705 1.833
H -1.493 2.041 -0.381
H -0.745 1.932 -1.983

16
C=C(/C=C\C(F)F)CF conformer 3, 1.4 kJ/mol
C -1.222 0.297 -2.086
C -0.467 0.183 -0.983
C -0.837 -0.806 0.032
C -0.307 -1.061 1.236
C 0.859 -0.392 1.884
F 0.479 0.804 2.434
F 1.292 -1.168 2.911
C 0.710 1.092 -0.816
F 1.898 0.362 -0.883
H -2.094 -0.326 -2.235
H -0.985 1.018 -2.854
H -1.697 -1.405 -0.244
H -0.764 -1.826 1.850
H 1.703 -0.202 1.228
H 0.736 1.826 -1.618
H 0.697 1.604 0.144

16
C=C(/C=C\C(F)F)CF conformer 4, 10.8 kJ/mol
C -1.565 -0.956 -1.560
C -0.660 -0.538 -0.662
C -0.499 0.905 -0.480
C 0.289 1.649 0.313
C 1.307 1.215 1.316
F 2.300 0.473 0.745
F 0.759 0.437 2.294
C 0.149 -1.533 0.117
F -0.188 -2.823 -0.256
H -1.731 -2.006 -1.740
H -2.149 -0.241 -2.121
H -1.159 1.475 -1.124
H 0.190 2.723 0.233
H 1.781 2.062 1.806
H 1.213 -1.403 -0.065
H -0.038 -1.439 1.185

C=C(/C=C/C(F)F)Oc1ccccc1

1: C1-C2-C3-C4 180°; C3-C4-C5-F6 -122°; C1-C2-O8-C9 -1°; C2-O8-C9-C10 92° | 0.0
2: C1-C2-C3-C4 -29°; C3-C4-C5-F6 121°; C1-C2-O8-C9 1°; C2-O8-C9-C10 -93° | 11.7
3: C1-C2-C3-C4 -23°; C3-C4-C5-F6 126°; C1-C2-O8-C9 -3°; C2-O8-C9-C10 101° | 11.8
4: C1-C2-C3-C4 -30°; C3-C4-C5-F6 -120°; C1-C2-O8-C9 133°; C2-O8-C9-C10 152° | 13.3

C=C(/C=C\C(F)F)Oc1ccccc1

1: C1-C2-C3-C4 -179°; C3-C4-C5-F6 -124°; C1-C2-O8-C9 -2°; C2-O8-C9-C10 -90° | 0.0
2: C1-C2-C3-C4 -40°; C3-C4-C5-F6 -146°; C1-C2-O8-C9 -4°; C2-O8-C9-C10 102° | 4.9
3: C1-C2-C3-C4 -39°; C3-C4-C5-F6 -145°; C1-C2-O8-C9 133°; C2-O8-C9-C10 -34° | 6.8

C=C(/C=C/C(F)F)[S@](C)=O

1: C1-C2-C3-C4 170°; C3-C4-C5-F6 -119°; C1-C2-S8-C9 108° | 0.0
2: C1-C2-C3-C4 168°; C3-C4-C5-F6 123°; C1-C2-S8-C9 107° | 3.2
3: C1-C2-C3-C4 -40°; C3-C4-C5-F6 -123°; C1-C2-S8-C9 114° | 5.5
4: C1-C2-C3-C4 -169°; C3-C4-C5-F6 -123°; C1-C2-S8-C9 -109° | 7.6
5: C1-C2-C3-C4 36°; C3-C4-C5-F6 -121°; C1-C2-S8-C9 -111° | 8.1

18
C=C(/C=C/C(F)F)[S@](C)=O conformer 1, 0.0 kJ/mol
C 2.214 -0.303 1.052
C 1.109 0.070 0.402
C -0.228 0.029 0.980
C -1.332 0.559 0.443
C -2.647 0.450 1.124
F -3.528 -0.221 0.332
F -3.177 1.685 1.328
S 1.337 0.755 -1.248
C 0.674 -0.665 -2.133
O 2.792 0.761 -1.510
H 3.179 -0.207 0.573
H 2.156 -0.687 2.061
H -0.301 -0.473 1.940
H -1.332 1.096 -0.497
H -2.595 -0.062 2.084
H 0.723 -0.420 -3.191
H 1.310 -1.518 -1.908
H -0.355 -0.849 -1.833

18
C=C(/C=C/C(F)F)[S@](C)=O conformer 2, 3.2 kJ/mol
C 1.901 -0.820 -1.303
C 1.022 -0.335 -0.422
C -0.282 -0.932 -0.166
C -1.095 -0.615 0.847
C -2.412 -1.280 1.063
F -2.450 -1.821 2.312
F -2.607 -2.290 0.180
S 1.560 1.076 0.556
C 0.529 2.287 -0.288
O 2.952 1.374 0.155
H 2.870 -0.352 -1.410
H 1.660 -1.689 -1.900
H -0.589 -1.707 -0.857
H -0.837 0.132 1.586
H -3.260 -0.600 0.980
H 0.717 3.244 0.191
H -0.520 2.013 -0.196
H 0.840 2.313 -1.330

18
C=C(/C=C/C(F)F)[S@](C)=O conformer 3, 5.5 kJ/mol
C 1.234 -1.783 0.328
C 0.241 -0.926 0.565
C -0.645 -0.315 -0.427
C -0.242 0.119 -1.623
C -1.194 0.717 -2.593
F -1.157 0.034 -3.769
F -0.828 1.996 -2.879
S -0.133 -0.560 2.283
C 0.356 1.170 2.212
O 0.875 -1.251 3.113
H 1.810 -2.171 1.157
H 1.455 -2.112 -0.678
H -1.688 -0.199 -0.147
H 0.793 0.064 -1.936
H -2.224 0.729 -2.238
H 0.199 1.579 3.207
H -0.260 1.698 1.486
H 1.408 1.212 1.940

18
C=C(/C=C/C(F)F)[S@](C)=O conformer 4, 7.6 kJ/mol
C 1.277 -1.338 1.790
C 0.542 -0.890 0.765
C -0.306 0.295 0.864
C -1.218 0.696 -0.029
C -2.001 1.935 0.206
F -3.333 1.666 0.180
F -1.768 2.831 -0.794
S 0.680 -1.846 -0.752
C 1.612 -0.613 -1.675
O -0.646 -1.945 -1.403
H 1.871 -2.237 1.702
H 1.292 -0.811 2.735
H -0.168 0.876 1.771
H -1.432 0.135 -0.929
H -1.771 2.422 1.154
H 2.568 -0.452 -1.182
H 1.762 -1.033 -2.667
H 1.040 0.309 -1.737

C=C(/C=C/C(F)F)c1ccc(C#N)cc1

1: C1-C2-C3-C4 -180°; C3-C4-C5-F6 121°; C1-C2-C8-C9 -89° | 0.0
2: C1-C2-C3-C4 39°; C3-C4-C5-F6 -121°; C1-C2-C8-C9 -147° | 3.0
3: C1-C2-C3-C4 -41°; C3-C4-C5-F6 -6°; C1-C2-C8-C9 -31° | 5.4

C=C(/C=C/C(N)=O)B(O)O

1: C1-C2-C3-C4 177°; C3-C4-C5-N6 179°; C4-C5-N6-H15 -174°; C1-C2-B8-O9 -152°; C2-B8-O9-H17 179° | 0.0
2: C1-C2-C3-C4 163°; C3-C4-C5-N6 176°; C4-C5-N6-H15 -174°; C1-C2-B8-O9 149°; C2-B8-O9-H17 -2° | 0.5
3: C1-C2-C3-C4 -171°; C3-C4-C5-N6 -178°; C4-C5-N6-H15 174°; C1-C2-B8-O9 -136°; C2-B8-O9-H17 2° | 7.6
4: C1-C2-C3-C4 -172°; C3-C4-C5-N6 -24°; C4-C5-N6-H15 -24°; C1-C2-B8-O9 -135°; C2-B8-O9-H17 0° | 15.2

18
C=C(/C=C/C(N)=O)B(O)O conformer 1, 0.0 kJ/mol
C -0.562 2.472 -0.728
C -0.376 1.314 -0.064
C 0.082 0.158 -0.834
C 0.373 -1.057 -0.351
C 0.827 -2.123 -1.282
N 1.125 -3.306 -0.674
O 0.914 -1.976 -2.487
B -0.635 1.279 1.488
O 0.031 0.394 2.280
O -1.508 2.131 2.101
H -0.871 3.382 -0.229
H -0.379 2.548 -1.793
H 0.194 0.294 -1.906
H 0.301 -1.277 0.704
H 1.523 -4.035 -1.237
H 1.176 -3.378 0.324
H -0.219 0.501 3.201
H -1.996 2.679 1.487

18
C=C(/C=C/C(N)=O)B(O)O conformer 2, 0.5 kJ/mol
C 0.657 -2.628 0.059
C 0.211 -1.389 0.338
C 0.609 -0.289 -0.540
C 0.022 0.915 -0.608
C 0.516 1.926 -1.580
N -0.209 3.080 -1.611
O 1.498 1.759 -2.278
B -0.642 -1.168 1.638
O -0.639 0.003 2.342
O -1.381 -2.203 2.116
H 0.370 -3.472 0.671
H 1.305 -2.818 -0.788
H 1.434 -0.462 -1.224
H -0.839 1.165 0.000
H 0.023 3.757 -2.314
H -1.092 3.152 -1.144
H -0.041 0.654 1.973
H -1.802 -1.982 2.950

18
C=C(/C=C/C(N)=O)B(O)O conformer 3, 7.6 kJ/mol
C -2.660 -0.286 0.163
C -1.383 0.113 0.322
C -0.366 -0.443 -0.569
C 0.959 -0.286 -0.432
C 1.886 -0.926 -1.402
N 3.207 -0.728 -1.133
O 1.507 -1.558 -2.370
B -1.037 1.212 1.401
O -0.186 2.241 1.141
O -1.592 1.209 2.642
H -3.458 0.100 0.785
H -2.941 -0.998 -0.603
H -0.700 -1.052 -1.403
H 1.381 0.284 0.388
H 3.876 -1.215 -1.701
H 3.508 -0.333 -0.263
H 0.131 2.231 0.238
H -2.132 0.434 2.797

18
C=C(/C=C/C(N)=O)B(O)O conformer 4, 15.2 kJ/mol
C -1.212 1.803 1.138
C -0.193 1.104 0.604
C -0.499 -0.132 -0.118
C 0.411 -1.009 -0.571
C 0.092 -2.234 -1.347
N -1.166 -2.750 -1.198
O 0.908 -2.719 -2.107
B 1.277 1.681 0.704
O 2.137 1.682 -0.346
O 1.743 2.251 1.847
H -1.049 2.731 1.670
H -2.241 1.475 1.040
H -1.553 -0.329 -0.296
H 1.473 -0.842 -0.443
H -1.689 -2.550 -0.367
H -1.326 -3.638 -1.640
H 1.761 1.309 -1.143
H 1.126 2.169 2.574